## Computed effects of one substituent (isolated molecules)

### Length of the C-C bond

| substituent | molecule | length of the C-C bond (Å) |
| --- | --- | --- |
| methylsulfonyl | CN(CS(C)(=O)=O)C(=O)CS(C)(=O)=O | 1.513 |
| cyano | CN(CC#N)C(=O)CS(C)(=O)=O | 1.514 |
| benzyl | CN(CCc1ccccc1)C(=O)CS(C)(=O)=O | 1.517 |
| isopropyl | CC(C)CN(C)C(=O)CS(C)(=O)=O | 1.518 |
| tert-butyl | CN(CC(C)(C)C)C(=O)CS(C)(=O)=O | 1.518 |
| hydroxy | CN(CO)C(=O)CS(C)(=O)=O | 1.519 |
| methoxycarbonyl | COC(=O)CN(C)C(=O)CS(C)(=O)=O | 1.521 |
| acetyl | CC(=O)CN(C)C(=O)CS(C)(=O)=O | 1.522 |

### Length of the C-N bond

| substituent | molecule | length of the C-N bond (Å) |
| --- | --- | --- |
| acetoxy | CC(=O)NCNS(=O)(=O)COC(C)=O | 1.448 |
| tert-butyl | CC(=O)NCNS(=O)(=O)CC(C)(C)C | 1.457 |
| ethyl | CCCS(=O)(=O)NCNC(C)=O | 1.459 |
| cyclopropyl | CC(=O)NCNS(=O)(=O)CC1CC1 | 1.459 |
| benzyl | CC(=O)NCNS(=O)(=O)CCc1ccccc1 | 1.460 |
| phenyl | CC(=O)NCNS(=O)(=O)Cc1ccccc1 | 1.460 |
| bromo | CC(=O)NCNS(=O)(=O)CBr | 1.460 |
| trifluoromethyl | CC(=O)NCNS(=O)(=O)CC(F)(F)F | 1.461 |

### Length of the N-S bond

| substituent | molecule | length of the N-S bond (Å) |
| --- | --- | --- |
| aminomethyl | NCCNS(=O)(=O)c1cccc(CN)c1 | 1.627 |
| methoxy | COCNS(=O)(=O)c1cccc(CN)c1 | 1.628 |
| cyclopropyl | NCc1cccc(S(=O)(=O)NCC2CC2)c1 | 1.633 |
| H | CNS(=O)(=O)c1cccc(CN)c1 | 1.634 |
| vinyl | C=CCNS(=O)(=O)c1cccc(CN)c1 | 1.637 |
| carbamoyl | NCc1cccc(S(=O)(=O)NCC(N)=O)c1 | 1.639 |
| methoxycarbonyl | COC(=O)CNS(=O)(=O)c1cccc(CN)c1 | 1.644 |
| carboxy | NCc1cccc(S(=O)(=O)NCC(=O)O)c1 | 1.645 |